Bond dissociation enthalpy by substituent, computed (gas phase, 298.15 K, ±0.6 kcal/mol)

substituent: molecule; product; bond dissociation enthalpy (kcal/mol)
- vinyl: C=CCNC(=O)OCC#N; C=C[CH]NC(=O)OCC#N + [H]; 80.1
- formyl: N#CCOC(=O)NCC=O; N#CCOC(=O)N[CH]C=O + [H]; 81.0
- ethynyl: C#CCNC(=O)OCC#N; C#C[CH]NC(=O)OCC#N + [H]; 82.8
- carboxy: N#CCOC(=O)NCC(=O)O; N#CCOC(=O)N[CH]C(=O)O + [H]; 85.0
- methoxycarbonyl: COC(=O)CNC(=O)OCC#N; COC(=O)[CH]NC(=O)OCC#N + [H]; 85.3
- carbamoyl: N#CCOC(=O)NCC(N)=O; N#CCOC(=O)N[CH]C(N)=O + [H]; 85.4
- cyano: N#CCNC(=O)OCC#N; N#C[CH]NC(=O)OCC#N + [H]; 85.8
- nitro: N#CCOC(=O)NC[N+](=O)[O-]; N#CCOC(=O)N[CH][N+](=O)[O-] + [H]; 90.3
- methylthio: CSCNC(=O)OCC#N; CS[CH]NC(=O)OCC#N + [H]; 92.9
- mercapto: N#CCOC(=O)NCS; N#CCOC(=O)N[CH]S + [H]; 92.9
- aminomethyl: N#CCOC(=O)NCCN; N#CCOC(=O)N[CH]CN + [H]; 93.3
- methyl: CCNC(=O)OCC#N; C[CH]NC(=O)OCC#N + [H]; 94.1
- hydroxymethyl: N#CCOC(=O)NCCO; N#CCOC(=O)N[CH]CO + [H]; 94.1
- hydroxy: N#CCOC(=O)NCO; N#CCOC(=O)N[CH]O + [H]; 95.0
- isopropyl: CC(C)CNC(=O)OCC#N; CC(C)[CH]NC(=O)OCC#N + [H]; 95.2
- benzyl: N#CCOC(=O)NCCc1ccccc1; N#CCOC(=O)N[CH]Cc1ccccc1 + [H]; 95.3
- trifluoromethyl: N#CCOC(=O)NCC(F)(F)F; N#CCOC(=O)N[CH]C(F)(F)F + [H]; 96.0
- methoxy: COCNC(=O)OCC#N; CO[CH]NC(=O)OCC#N + [H]; 96.0
- acetoxy: CC(=O)OCNC(=O)OCC#N; CC(=O)O[CH]NC(=O)OCC#N + [H]; 100.2
- fluoro: N#CCOC(=O)NCF; N#CCOC(=O)N[CH]F + [H]; 100.3

- isopropyl: CC(C)c1cccc(CCO)c1; CC(C)c1c[c]cc(CCO)c1 + [H]; 112.4
- benzyl: OCCc1cccc(Cc2ccccc2)c1; OCCc1c[c]cc(Cc2ccccc2)c1 + [H]; 112.4
- cyclopropyl: OCCc1cccc(C2CC2)c1; OCCc1c[c]cc(C2CC2)c1 + [H]; 112.4
- H: (2-hydroxyethyl)benzene (OCCc1ccccc1); OCCc1c[c]ccc1 + [H]; 112.6
- methoxymethyl: COCc1cccc(CCO)c1; COCc1c[c]cc(CCO)c1 + [H]; 112.6
- hydroxymethyl: OCCc1cccc(CO)c1; OCCc1c[c]cc(CO)c1 + [H]; 112.6
- mercapto: OCCc1cccc(S)c1; OCCc1c[c]cc(S)c1 + [H]; 112.6
- hydroxy: OCCc1cccc(O)c1; OCCc1c[c]cc(O)c1 + [H]; 112.6
- bromo: OCCc1cccc(Br)c1; OCCc1c[c]cc(Br)c1 + [H]; 112.8
- acetyl: CC(=O)c1cccc(CCO)c1; CC(=O)c1c[c]cc(CCO)c1 + [H]; 112.8
- carbamoyl: NC(=O)c1cccc(CCO)c1; NC(=O)c1c[c]cc(CCO)c1 + [H]; 112.8
- trifluoromethyl: OCCc1cccc(C(F)(F)F)c1; OCCc1c[c]cc(C(F)(F)F)c1 + [H]; 113.3
- nitro: O=[N+]([O-])c1cccc(CCO)c1; O=[N+]([O-])c1c[c]cc(CCO)c1 + [H]; 113.4